# Computed proton affinities of CCC(C)CCS (gas phase, 298.15 K, ±1.8 kJ/mol)

| ion formed | atom | proton affinity (kJ/mol) |
| --- | --- | --- |
| CCC(C)CC[SH2+] | S | 807.5 |